Electron affinities of radicals, calculated (gas phase, 298.15 K, ±0.019 eV)

radical: anion; electron affinity (eV)
CN=C(C[CH]C#N)OC: CN=C(C[CH-]C#N)OC; 1.695
O=C[CH]OCBr: O=C[CH-]OCBr; 2.146
CC(CO)CC[O]: CC(CO)CC[O-]; 2.735
CC(C[O])CCO: CC(C[O-])CCO; 2.757
[C]#CCc1cncs1: [C-]#CCc1cncs1; 3.285